Computed geometry and vibrations (gas phase, Å, at the energy minimum)

NS(=O)(=O)[C@@H]1CCC[C@H]2CCS[C@]21CCCc1ccccc1, C17H25NO2S2:

47
NS(=O)(=O)[C@@H]1CCC[C@H]2CCS[C@]21CCCc1ccccc1 C17H25NO2S2
C -0.88 2.55 1.41
C 0.81 -2.31 -0.89
S -1.64 -1.62 -1.82
H -0.47 3.40 1.96
H 2.36 -0.62 0.60
C 2.02 0.36 -1.29
C -2.72 1.02 2.22
C -2.40 -0.48 4.08
C 1.77 1.62 -3.33
H 2.70 -2.29 -1.93
H 0.39 -1.43 -2.81
H -0.23 -0.13 0.60
C -0.64 1.02 3.40
H 2.10 2.59 -2.97
H -2.53 -2.78 -0.17
H -2.57 -1.12 0.16
H 2.80 -2.87 -0.28
N -2.06 -1.89 -0.25
H 1.81 1.61 -4.42
H -1.70 2.92 0.79
C -0.27 0.66 -0.15
H 2.19 1.32 -0.80
H 3.76 -0.57 -0.45
C 0.20 1.96 0.49
H -3.35 1.41 1.43
S 0.04 1.32 -2.82
C 2.32 -2.13 -0.92
C 0.12 -1.26 -1.76
C 2.68 -0.73 -0.44
H 0.53 -3.30 -1.24
C 0.48 0.21 -1.41
H 0.37 1.41 3.54
C -1.12 0.03 4.25
H -4.21 -0.35 2.93
C -1.43 1.53 2.37
O -2.34 -0.46 -2.30
H 2.44 -0.43 -3.27
H 1.11 1.79 1.07
C 2.57 0.50 -2.70
H -2.78 -1.25 4.74
H 0.46 -2.22 0.14
O -1.77 -2.88 -2.48
C -3.21 0.03 3.07
H -1.32 0.78 -0.42
H 3.64 0.73 -2.68
H 0.44 2.70 -0.28
H -0.49 -0.35 5.05

Frequencies (harmonic, cm-1): 16, 28, 43, 63, 80, 84, 111, 121, 154, 169, 199, 212, 219, 238, 245, 255, 286, 302, 314, 355, 362, 390, 403, 412, 430, 445, 486, 500, 501, 514, 541, 563, 588, 594, 628, 635, 673, 708, 713, 757, 763, 774, 790, 839, 847, 863, 870, 894, 898, 911, 931, 934, 962, 988, 989, 995, 1005, 1018, 1023, 1034, 1050, 1052, 1064, 1072, 1082, 1094, 1106, 1111, 1128, 1141, 1152, 1172, 1182, 1196, 1199, 1209, 1222, 1231, 1238, 1249, 1284, 1289, 1302, 1318, 1321, 1335, 1341, 1345, 1357, 1366, 1371, 1375, 1382, 1388, 1397, 1406, 1412, 1483, 1488, 1491, 1492, 1498, 1501, 1504, 1505, 1513, 1532, 1590, 1631, 1652, 3017, 3025, 3035, 3036, 3037, 3042, 3047, 3053, 3054, 3061, 3069, 3070, 3082, 3086, 3092, 3094, 3108, 3123, 3162, 3165, 3183, 3192, 3206, 3529, 3648
Zero-point energy: 252.6 kcal/mol
Entropy at 298.15 K (vibrations below 60 cm^-1 counted as 60): 620.4 J/(mol K)
Rotational constants (GHz): 0.342, 0.191, 0.166

CC(=O)NC[C@@H](F)[Si](C)(C)C, C7H16FNOSi:

27
CC(=O)NC[C@@H](F)[Si](C)(C)C C7H16FNOSi
H -1.39 -1.60 -1.58
H 1.57 -3.06 -0.95
C -1.41 0.50 -1.30
Si 0.23 -1.39 0.28
H -1.92 0.63 -2.26
H -0.57 -1.81 2.57
C -0.67 -0.82 -1.30
H 1.32 0.68 1.14
F 0.27 -0.76 -2.36
C -0.51 2.30 0.11
H 1.19 3.44 -0.63
C 0.47 3.45 0.18
N -0.54 1.63 -1.07
H 1.41 -3.51 0.75
H -2.16 0.50 -0.51
H 2.32 -0.75 1.41
H -1.39 -0.42 1.86
O -1.24 2.02 1.05
C 0.88 -3.09 -0.11
H 0.07 -3.78 -0.36
C -1.02 -1.43 1.66
H 0.15 1.85 -1.77
C 1.66 -0.26 0.69
H 2.25 -0.03 -0.20
H 0.99 3.39 1.13
H -0.08 4.38 0.16
H -1.87 -2.07 1.41

Frequencies (harmonic, cm-1): 37, 56, 68, 70, 91, 113, 138, 154, 176, 177, 191, 203, 221, 242, 263, 328, 349, 431, 466, 571, 609, 634, 656, 678, 687, 708, 713, 770, 784, 855, 869, 874, 881, 930, 993, 1026, 1059, 1082, 1158, 1245, 1280, 1285, 1290, 1296, 1318, 1332, 1401, 1409, 1458, 1461, 1464, 1469, 1473, 1476, 1478, 1483, 1495, 1565, 1740, 3015, 3025, 3029, 3032, 3050, 3056, 3106, 3109, 3111, 3116, 3117, 3120, 3130, 3138, 3152, 3662
Zero-point energy: 141.1 kcal/mol
Entropy at 298.15 K (vibrations below 60 cm^-1 counted as 60): 524.0 J/(mol K)
Rotational constants (GHz): 1.312, 0.653, 0.576

Cc1cc(C(=O)N[C@@H]2CCCOC2)cc(C(C)(C)C)n1, C16H24N2O2:

44
Cc1cc(C(=O)N[C@@H]2CCCOC2)cc(C(C)(C)C)n1 C16H24N2O2
H 3.87 3.25 0.85
H -3.84 -1.30 -0.88
C -3.13 -0.64 2.84
C -3.69 0.53 2.04
H 3.97 -1.46 -3.27
N 2.81 1.25 -0.69
C 2.25 2.36 -0.21
C 3.41 -0.62 -2.85
C 0.67 0.20 -0.72
N -2.07 0.31 0.19
H -4.77 0.62 2.22
H -5.11 -1.10 0.35
H -3.23 1.47 2.32
H 2.65 -0.33 -3.57
H 4.44 -2.27 -0.94
O -3.38 -2.09 0.91
H 0.43 3.37 0.41
H 2.62 4.40 0.36
H 4.09 0.22 -2.71
H -4.74 -2.03 2.46
H 1.38 -2.54 -0.81
H 2.42 -3.05 -2.14
C 0.08 1.35 -0.22
C -3.48 0.29 0.54
H -3.18 -2.81 2.79
H 3.45 -1.73 0.42
C 2.04 0.19 -0.95
H -2.04 -0.64 2.79
C 2.78 -1.02 -1.52
H 4.56 -0.60 -0.37
C 1.85 -2.21 -1.74
C -1.39 1.48 0.07
H -1.57 -0.55 0.27
O -1.93 2.57 0.18
C 0.88 2.46 0.03
C 3.17 3.51 0.06
H 3.76 3.74 -0.83
H 1.06 -1.98 -2.47
C -4.03 -1.08 0.17
C -3.65 -1.96 2.30
H -3.40 -0.54 3.90
C 3.88 -1.43 -0.54
H 0.07 -0.67 -0.97
H -3.98 1.07 -0.04

Frequencies (harmonic, cm-1): 16, 30, 42, 55, 64, 68, 106, 126, 161, 193, 206, 227, 232, 236, 246, 277, 291, 314, 322, 332, 344, 386, 393, 401, 415, 448, 474, 512, 518, 545, 552, 568, 575, 627, 699, 749, 769, 779, 818, 846, 879, 884, 897, 900, 918, 924, 940, 950, 957, 964, 980, 1010, 1027, 1033, 1052, 1052, 1056, 1059, 1064, 1098, 1143, 1146, 1192, 1206, 1220, 1236, 1238, 1246, 1251, 1272, 1282, 1300, 1332, 1341, 1355, 1362, 1381, 1392, 1395, 1397, 1403, 1414, 1419, 1426, 1445, 1450, 1483, 1486, 1487, 1494, 1496, 1497, 1499, 1504, 1507, 1513, 1514, 1531, 1546, 1611, 1650, 1728, 2988, 3006, 3026, 3028, 3032, 3035, 3044, 3048, 3090, 3091, 3099, 3102, 3103, 3107, 3109, 3110, 3113, 3120, 3129, 3133, 3140, 3210, 3212, 3631
Zero-point energy: 240.3 kcal/mol
Entropy at 298.15 K (vibrations below 60 cm^-1 counted as 60): 609.2 J/(mol K)
Rotational constants (GHz): 0.524, 0.186, 0.153

O/N=C(\C[C@@H](F)c1conn1)c1ncccn1, C9H8FN5O2:

25
O/N=C(\C[C@@H](F)c1conn1)c1ncccn1 C9H8FN5O2
H 2.96 1.50 2.80
C -2.05 -0.66 -0.82
H -0.86 0.94 -1.59
C 2.57 0.53 -0.39
N 1.18 1.36 1.80
H -0.53 -2.39 -2.86
N -0.29 -2.02 0.36
C 3.26 0.81 0.78
O -2.88 1.37 1.40
C -0.95 -1.66 -0.80
H -3.22 1.61 2.27
C 2.50 1.24 1.85
C -1.55 0.78 -0.77
H 3.09 0.20 -1.28
C 0.61 1.04 0.63
C -0.36 -2.34 -1.80
N 0.63 -2.83 0.11
H 4.33 0.71 0.84
O 0.63 -3.08 -1.29
N -1.50 1.39 1.61
C -0.87 1.10 0.53
N 1.25 0.64 -0.48
H -2.42 1.43 -0.88
H -2.75 -0.84 0.00
F -2.74 -0.83 -2.01

Frequencies (harmonic, cm-1): 21, 33, 39, 65, 92, 115, 168, 192, 205, 283, 296, 341, 396, 402, 420, 452, 472, 506, 524, 621, 640, 640, 655, 703, 713, 724, 813, 819, 842, 853, 954, 974, 995, 1003, 1009, 1010, 1040, 1073, 1078, 1092, 1117, 1139, 1143, 1219, 1224, 1251, 1293, 1308, 1321, 1350, 1381, 1395, 1416, 1444, 1467, 1474, 1482, 1605, 1619, 1645, 1676, 3087, 3096, 3155, 3176, 3182, 3224, 3302, 3835
Zero-point energy: 111.9 kcal/mol
Entropy at 298.15 K (vibrations below 60 cm^-1 counted as 60): 503.8 J/(mol K)
Rotational constants (GHz): 0.600, 0.469, 0.311

C[Si](C)(C)CBCl, C4H12BClSi:

19
C[Si](C)(C)CBCl C4H12BClSi
H -2.35 -0.87 -1.35
C -1.02 1.55 0.39
H -1.48 -1.47 1.58
H 1.47 0.86 -1.45
H 1.74 -0.87 -1.10
B 2.35 0.45 0.53
H -0.90 2.30 -0.40
Cl 2.63 2.13 0.97
H -0.52 1.93 1.28
H 2.82 -0.36 1.26
Si -0.34 -0.10 -0.13
H -0.92 -1.73 -1.90
C -0.44 -1.31 1.28
H -0.02 -2.28 1.00
H 0.11 -0.95 2.16
C -1.29 -0.76 -1.60
H -1.22 -0.08 -2.45
C 1.47 0.09 -0.67
H -2.09 1.47 0.61

Frequencies (harmonic, cm-1): 23, 69, 149, 151, 164, 166, 181, 197, 218, 231, 271, 351, 576, 657, 677, 678, 702, 711, 737, 750, 821, 845, 871, 876, 883, 984, 1015, 1084, 1199, 1290, 1294, 1300, 1431, 1457, 1458, 1459, 1470, 1471, 1476, 2651, 3026, 3027, 3029, 3038, 3106, 3109, 3110, 3110, 3112, 3114, 3118
Zero-point energy: 95.6 kcal/mol
Entropy at 298.15 K (vibrations below 60 cm^-1 counted as 60): 435.0 J/(mol K)
Rotational constants (GHz): 2.817, 0.901, 0.877

NC(=O)NC(=O)NOc1ccccc1, C8H9N3O3:

23
NC(=O)NC(=O)NOc1ccccc1 C8H9N3O3
H 2.67 -2.38 1.43
O 0.60 2.41 -2.29
C 1.40 -0.71 1.03
C 0.25 -0.05 1.42
H 0.98 2.50 0.11
C 1.77 -1.86 1.73
C 0.09 1.66 -1.48
H -1.42 0.05 2.74
N 0.63 1.60 -0.19
C -0.53 -0.50 2.47
H 1.99 -0.34 0.21
O -0.24 1.10 0.79
O -2.53 -0.23 -2.93
H -0.42 1.93 -3.86
N -0.93 0.79 -1.71
C -0.15 -1.65 3.15
C -1.61 0.56 -2.92
H -1.65 1.13 -4.84
H 1.30 -3.22 3.31
H -1.30 0.28 -0.93
H -0.75 -2.00 3.97
N -1.16 1.26 -3.98
C 1.01 -2.33 2.78

Frequencies (harmonic, cm-1): 22, 29, 51, 103, 108, 162, 234, 282, 303, 320, 374, 417, 441, 485, 508, 576, 589, 616, 619, 663, 686, 702, 719, 766, 776, 794, 823, 840, 915, 957, 984, 1003, 1017, 1043, 1057, 1096, 1110, 1142, 1172, 1181, 1230, 1286, 1331, 1349, 1394, 1429, 1493, 1522, 1542, 1610, 1645, 1651, 1772, 1810, 3190, 3197, 3207, 3215, 3234, 3551, 3566, 3630, 3736
Zero-point energy: 110.5 kcal/mol
Entropy at 298.15 K (vibrations below 60 cm^-1 counted as 60): 467.7 J/(mol K)
Rotational constants (GHz): 1.426, 0.347, 0.317